Computed enthalpies of isomers (isolated molecules, 298.15 K)

C14H21N3O2S2 (±0.3 kcal/mol)

isomer: relative enthalpy (kcal/mol)
S[C@@H]1CCC[C@H](OC2(/C=C/c3nnsn3)CCOCC2)C1: 5.4
S[C@@H]1CCC[C@@H](OC2(/C=C\c3nnsn3)CCOCC2)C1: 4.4
S[C@@H]1CCC[C@H](OC2(/C=C\c3nnsn3)CCOCC2)C1: 3.6
S[C@@H]1CCC[C@@H](OC2(/C=C/c3nnsn3)CCOCC2)C1: 0.0

C13H18 (±0.2 kcal/mol)

C[C@@H]1CCCC[C@@H]1c1ccccc1: 2.4
C[C@@H]1CCCC[C@H]1c1ccccc1: 0.0

C8H14O (±0.19 kcal/mol)

C[C@@H](O)/C=C\C1CCC1: 1.7
C[C@@H](O)/C=C/C1CCC1: 0.0

C12H16NO2P (±0.3 kcal/mol)

CP(C)/C=C\C(=O)OCc1ccc(N)cc1: 1.5
CP(C)/C=C/C(=O)OCc1ccc(N)cc1: 0.0

C12H25N3O2S (±0.8 kcal/mol)

O=S(=O)(N[C@@H]1CCCCN1)C1CCCNCCC1: 6.0
CC(C)[C@@]12CCCCN[C@@H]1[C@H](S(N)(=O)=O)NCC2: 0.0

C11H14O4 (±0.7 kcal/mol)

COc1ccc(C(O)(O)C[C@@H]2CO2)cc1: 36.1
COC(=O)[C@@H](O)Cc1ccc(OC)cc1: 10.3
COc1ccc(C[C@@H](O)OC(C)=O)cc1: 0.2
COc1ccc([C@@H](O)CCC(=O)O)cc1: 0.0